# Isomers, calculated (isolated molecules, 298.15 K)

## C6H10O (±0.014 eV)

isomer: relative enthalpy (eV)
- OC[C@H]1C=CCC1: 0.000
- OCC1=CCCC1: 0.002
- CCC(=O)C1CC1: 0.075
- C[C@H]1CC[C@@H]1C=O: 0.323
- O[C@H]1[C@@H]2CCC[C@H]12: 0.340
- C=C(CO)C1CC1: 0.990
- C=C(OC)C1CC1: 1.156
- C1CC([C@H]2CO2)C1: 1.365

## C6H11ClO (±0.016 eV)

- C[C@H]1CCC[C@H](Cl)O1: 0.000
- CCCC(=O)CCCl: 0.085

## C4H5BrN2 (±0.014 eV)

- N#CCC(=N)CBr: 0.000
- N#CC/C=N/CBr: 0.371
- C[C@]1(C#N)N[C@@H]1Br: 0.794
- BrN1C=CNC=C1: 1.172
- N#CC[N@]1C[C@H]1Br: 1.172

## C12H9ClS (±0.03 eV)

- Sc1ccc(-c2ccc(Cl)cc2)cc1: 0.000
- Sc1cccc(-c2ccccc2)c1Cl: 0.091
- Clc1cccc(/C=C/c2cccs2)c1: 0.622
- Clc1ccc(/C=C/c2cccs2)cc1: 0.626
- Cl/C=C/c1cccc(-c2cccs2)c1: 0.737

## C16H29N3O5 (±0.04 eV)

- COC(=O)C[C@H]1N[C@](C[C@@H](N)C(C)(C)C)(C(=O)O)CC[C@H]1/C=N/O: 0.000
- CCOC(=O)[C@]12CCCC[C@H](NO)C[C@@]13O[C@@H](O)N[C@H]3CNCC2: 1.331

## C13H20O2Si (±0.011 eV)

- COc1ccc(CO/C=C/[Si](C)(C)C)cc1: 0.000
- COc1ccc(CO/C=C\[Si](C)(C)C)cc1: 0.050

## C6H10ClNO (±0.008 eV)

- CC(=O)N[C@H]1CC[C@@H]1Cl: 0.000
- CC(=O)N[C@H]1CC[C@H]1Cl: 0.025

## C10H10N2O (±0.01 eV)

- CC(=O)/N=C/C=C/c1ccncc1: 0.000
- CC(=O)/N=C\C=C\c1ccncc1: 0.076
- CC(=O)/N=C/C=C\c1ccncc1: 0.124
- CC(=O)/N=C\C=C/c1ccncc1: 0.216